## Bonds broken and formed (computed, isolated molecules, 298.15 K, bond dissociation enthalpies in kJ/mol, from a machine-learned potential, ±1.8 kJ/mol)

O=C(F)CO + ammonia (N) -> NCO + O=CF; broken C-C in O=C(F)CO 386.3, N-H in ammonia (N) 448.6; formed C-N in NCO 368.7, C-H in O=CF 423.3; ΔH 834.9 - 792.0 = 42.9 kJ/mol

CCC(O)C(N)=O + ammonia (N) -> CCC(N)O + formamide (NC=O); broken C-C in CCC(O)C(N)=O 358.8, N-H in ammonia (N) 448.6; formed C-N in CCC(N)O 371.5, C-H in formamide (NC=O) 392.6; ΔH 807.4 - 764.1 = 43.3 kJ/mol